**Conformers (calculated, gas phase, atoms numbered as in the SMILES, hydrogens last, machine-learned potential, ±0.4 kJ/mol)**

**C=C/C=C/CO[C@@H](C=C)[S@](C)=O**

| conformer | shape | energy above the lowest (kJ/mol) |
| --- | --- | --- |
| 1 | C1-C2-C3-C4 180°; C3-C4-C5-O6 -2°; C4-C5-O6-C7 173°; C5-O6-C7-C8 153°; O6-C7-C8-C9 -5° | 0.00 |
| 2 | C1-C2-C3-C4 179°; C3-C4-C5-O6 -124°; C4-C5-O6-C7 178°; C5-O6-C7-C8 152°; O6-C7-C8-C9 -4° | 0.13 |
| 3 | C1-C2-C3-C4 -180°; C3-C4-C5-O6 119°; C4-C5-O6-C7 -68°; C5-O6-C7-C8 151°; O6-C7-C8-C9 -134° | 0.66 |
| 4 | C1-C2-C3-C4 -179°; C3-C4-C5-O6 -6°; C4-C5-O6-C7 -79°; C5-O6-C7-C8 148°; O6-C7-C8-C9 13° | 1.72 |
| 5 | C1-C2-C3-C4 -180°; C3-C4-C5-O6 -119°; C4-C5-O6-C7 -173°; C5-O6-C7-C8 94°; O6-C7-C8-C9 2° | 2.79 |

**COC(=O)c1cc(C)n(C#N)n1**

| conformer | shape | energy above the lowest (kJ/mol) |
| --- | --- | --- |
| 1 | C1-O2-C3-O4 0°; O2-C3-C5-C6 180° | 0.00 |
| 2 | C1-O2-C3-O4 0°; O2-C3-C5-C6 1° | 4.68 |
| 3 | C1-O2-C3-O4 171°; O2-C3-C5-C6 164° | 31.45 |

19
COC(=O)c1cc(C)n(C#N)n1 conformer 1, 0.00 kJ/mol
C 3.686 0.650 1.436
O 2.555 0.504 0.567
C 1.426 0.183 1.192
O 1.317 0.022 2.383
C 0.279 0.036 0.269
C -1.040 -0.304 0.666
C -1.769 -0.334 -0.488
C -3.196 -0.619 -0.784
N -0.871 -0.017 -1.488
C -1.152 0.063 -2.802
N -1.456 0.116 -3.918
N 0.391 0.212 -1.035
H 3.498 1.431 2.168
H 4.513 0.918 0.790
H 3.885 -0.285 1.952
H -1.381 -0.496 1.666
H -3.717 -0.852 0.139
H -3.292 -1.465 -1.464
H -3.677 0.240 -1.250

19
COC(=O)c1cc(C)n(C#N)n1 conformer 2, 4.68 kJ/mol
C -0.532 -2.430 -2.987
O -0.316 -1.725 -1.758
C -0.379 -0.389 -1.877
O -0.599 0.193 -2.903
C -0.133 0.248 -0.561
C 0.145 -0.387 0.678
C 0.300 0.626 1.580
C 0.606 0.661 3.032
N 0.111 1.784 0.852
C 0.178 3.037 1.340
N 0.251 4.085 1.826
N -0.155 1.565 -0.463
H -1.517 -2.200 -3.384
H -0.453 -3.481 -2.737
H 0.221 -2.148 -3.718
H 0.216 -1.442 0.865
H 0.690 -0.354 3.409
H -0.178 1.176 3.585
H 1.544 1.182 3.221

19
COC(=O)c1cc(C)n(C#N)n1 conformer 3, 31.45 kJ/mol
C 1.746 1.722 2.134
O 2.491 1.699 0.908
C 2.018 1.161 -0.217
O 2.615 1.314 -1.251
C 0.761 0.357 -0.232
C 0.057 0.056 -1.428
C -0.976 -0.751 -1.053
C -2.075 -1.414 -1.801
N -0.842 -0.898 0.313
C -1.637 -1.630 1.115
N -2.352 -2.274 1.760
N 0.220 -0.221 0.828
H 0.730 2.070 1.967
H 2.279 2.425 2.764
H 1.725 0.740 2.593
H 0.309 0.389 -2.417
H -2.027 -2.496 -1.688
H -3.048 -1.083 -1.440
H -1.993 -1.169 -2.855

**C=CO[C@@H](/C=C/CC#N)c1ccc(F)cc1**

| conformer | shape | energy above the lowest (kJ/mol) |
| --- | --- | --- |
| 1 | C1-C2-O3-C4 3°; C2-O3-C4-C5 165°; O3-C4-C5-C6 3°; C5-C6-C7-C8 3°; O3-C4-C10-C11 145° | 0.00 |
| 2 | C1-C2-O3-C4 3°; C2-O3-C4-C5 162°; O3-C4-C5-C6 130°; C5-C6-C7-C8 -121°; O3-C4-C10-C11 148° | 2.89 |
| 3 | C1-C2-O3-C4 -7°; C2-O3-C4-C5 82°; O3-C4-C5-C6 5°; C5-C6-C7-C8 0°; O3-C4-C10-C11 133° | 3.44 |
| 4 | C1-C2-O3-C4 3°; C2-O3-C4-C5 164°; O3-C4-C5-C6 -1°; C5-C6-C7-C8 122°; O3-C4-C10-C11 143° | 4.17 |
| 5 | C1-C2-O3-C4 0°; C2-O3-C4-C5 77°; O3-C4-C5-C6 -130°; C5-C6-C7-C8 122°; O3-C4-C10-C11 -12° | 7.07 |